**Calculated conformers (isolated molecules, atoms numbered as in the SMILES, hydrogens last, ±0.1 kcal/mol)**

CC(=O)N/N=C\C=C/CO

conformer,shape,energy above the lowest (kcal/mol)
1,C1-C2-N4-N5 20°; C2-N4-N5-C6 151°; N5-C6-C7-C8 -53°; C7-C8-C9-O10 118°; C8-C9-O10-H20 -105°; hydrogen bond O10-H···O3 2.01 Å,0.00
2,C1-C2-N4-N5 -4°; C2-N4-N5-C6 -179°; N5-C6-C7-C8 172°; C7-C8-C9-O10 -126°; C8-C9-O10-H20 60°,0.87
3,C1-C2-N4-N5 6°; C2-N4-N5-C6 176°; N5-C6-C7-C8 57°; C7-C8-C9-O10 134°; C8-C9-O10-H20 -65°,1.30
4,C1-C2-N4-N5 -5°; C2-N4-N5-C6 179°; N5-C6-C7-C8 166°; C7-C8-C9-O10 143°; C8-C9-O10-H20 173°,1.32
5,C1-C2-N4-N5 3°; C2-N4-N5-C6 180°; N5-C6-C7-C8 -176°; C7-C8-C9-O10 43°; C8-C9-O10-H20 56°,1.66

CN(/C=C/C=O)C[S@@](C)=O

conformer,shape,energy above the lowest (kcal/mol)
1,C1-N2-C3-C4 0°; C3-C4-C5-O6 180°; C1-N2-C7-S8 -72°; N2-C7-S8-C9 -55°,0.00
2,C1-N2-C3-C4 -175°; C3-C4-C5-O6 180°; C1-N2-C7-S8 -84°; N2-C7-S8-C9 -56°,0.44
3,C1-N2-C3-C4 4°; C3-C4-C5-O6 180°; C1-N2-C7-S8 74°; N2-C7-S8-C9 -179°,0.62
4,C1-N2-C3-C4 -168°; C3-C4-C5-O6 180°; C1-N2-C7-S8 85°; N2-C7-S8-C9 -178°,0.65
5,C1-N2-C3-C4 1°; C3-C4-C5-O6 180°; C1-N2-C7-S8 70°; N2-C7-S8-C9 69°,0.88

C=CCOCOCCl

conformer,shape,energy above the lowest (kcal/mol)
1,C1-C2-C3-O4 -122°; C2-C3-O4-C5 73°; C3-O4-C5-O6 71°; O4-C5-O6-C7 64°; C5-O6-C7-Cl8 74°,0.00
2,C1-C2-C3-O4 -126°; C2-C3-O4-C5 -177°; C3-O4-C5-O6 -69°; O4-C5-O6-C7 -64°; C5-O6-C7-Cl8 -74°,0.44
3,C1-C2-C3-O4 -112°; C2-C3-O4-C5 -90°; C3-O4-C5-O6 71°; O4-C5-O6-C7 63°; C5-O6-C7-Cl8 72°,1.11
4,C1-C2-C3-O4 0°; C2-C3-O4-C5 178°; C3-O4-C5-O6 68°; O4-C5-O6-C7 65°; C5-O6-C7-Cl8 -93°,1.88

17
C=CCOCOCCl conformer 1, 0.00 kcal/mol
C -2.73 0.35 0.67
C -1.77 -0.47 1.10
C -0.35 -0.06 1.25
O 0.53 -0.88 0.47
C 0.44 -0.64 -0.89
O 1.01 0.61 -1.25
C 2.37 0.69 -1.01
Cl 3.33 -0.27 -2.19
H -3.76 0.02 0.59
H -2.51 1.37 0.40
H -2.01 -1.50 1.36
H -0.22 0.99 0.98
H -0.01 -0.20 2.28
H -0.59 -0.57 -1.23
H 0.97 -1.45 -1.39
H 2.67 1.72 -1.13
H 2.63 0.30 -0.03

17
C=CCOCOCCl conformer 2, 0.44 kcal/mol
C -1.80 0.31 -2.42
C -1.32 1.06 -1.42
C 0.01 0.82 -0.79
O -0.18 0.70 0.62
C 1.01 0.54 1.31
O 1.61 -0.71 1.07
C 0.86 -1.78 1.51
Cl 0.90 -1.95 3.30
H -1.24 -0.53 -2.80
H -2.75 0.53 -2.87
H -1.89 1.90 -1.04
H 0.47 -0.09 -1.19
H 0.68 1.66 -0.98
H 0.77 0.65 2.37
H 1.76 1.27 1.00
H 1.30 -2.69 1.11
H -0.19 -1.68 1.25

17
C=CCOCOCCl conformer 3, 1.11 kcal/mol
C 0.82 1.65 2.02
C 0.62 0.52 1.35
C 1.47 0.12 0.18
O 0.75 0.13 -1.06
C 0.14 -1.07 -1.39
O -0.98 -1.37 -0.58
C -2.01 -0.45 -0.69
Cl -2.87 -0.58 -2.27
H 0.20 1.92 2.87
H 1.60 2.34 1.74
H -0.17 -0.17 1.64
H 2.28 0.83 0.06
H 1.89 -0.88 0.34
H -0.17 -0.98 -2.43
H 0.81 -1.92 -1.24
H -1.65 0.58 -0.63
H -2.74 -0.67 0.07

17
C=CCOCOCCl conformer 4, 1.88 kcal/mol
C -2.73 0.03 -0.40
C -1.79 -0.20 -1.31
C -0.37 -0.55 -1.02
O -0.17 -0.60 0.39
C 1.13 -0.95 0.73
O 2.10 0.03 0.40
C 1.96 1.22 1.08
Cl 0.99 2.44 0.18
H -3.74 0.28 -0.69
H -2.50 -0.03 0.66
H -2.03 -0.14 -2.37
H -0.12 -1.52 -1.46
H 0.29 0.20 -1.46
H 1.12 -1.11 1.81
H 1.46 -1.85 0.21
H 2.94 1.66 1.19
H 1.46 1.09 2.04

CN(c1ccccc1)[C@@H]1CCc2ncnnc2S1

conformer,shape,energy above the lowest (kcal/mol)
1,C1-N2-C3-C4 146°; C1-N2-C9-C10 51°,0.00
2,C1-N2-C3-C4 14°; C1-N2-C9-C10 55°,0.09
3,C1-N2-C3-C4 168°; C1-N2-C9-C10 46°,0.38
4,C1-N2-C3-C4 122°; C1-N2-C9-C10 -168°,1.08
5,C1-N2-C3-C4 82°; C1-N2-C9-C10 -178°,1.47